Enthalpies of isomers (calculated, isolated molecules, 298.15 K):

**C7H11N2O3P (±0.2 kcal/mol)**

isomer: relative enthalpy (kcal/mol)
- CP(C)/C(=N\O)c1ncoc1CO: 0.0
- CP(C)/C(=N/O)c1ncoc1CO: 0.3

**C10H12F2O (±0.2 kcal/mol)**

- CC(=O)C/C=C/C=C/C=C/C(F)F: 0.0
- CC(=O)C/C=C/C=C\C=C\C(F)F: 0.7
- CC(=O)C/C=C/C=C/C=C\C(F)F: 1.0
- CC(=O)C/C=C/C=C\C=C/C(F)F: 2.8

**C7H6N2O2S (±0.5 kcal/mol)**

- N#CCN(C(=O)O)c1cccs1: 0.0
- N#Cc1cccc(S(N)(=O)=O)c1: 7.3
- CS(=O)(=O)c1ncccc1C#N: 22.7
- C#Cc1ncc(S(C)(=O)=O)cn1: 56.9
- C#Cc1cnc(S(C)(=O)=O)nc1: 57.3

**C13H14ClN (±0.2 kcal/mol)**

- Nc1ccc([C@H]2C=C[C@@H](CCl)C=C2)cc1: 0.0
- Nc1ccc([C@H]2C=C[C@H](CCl)C=C2)cc1: 0.0

**C9H13BrOS (±0.5 kcal/mol)**

- OCC[C@@H](Br)CCc1cccs1: 0.0
- OCCCC[C@@H](Br)c1cccs1: 1.7
- CSc1cc(Br)c(C(C)(C)C)o1: 9.5

**C7H11ClO (±0.19 kcal/mol)**

- O[C@@H](/C=C/C1CC1)CCl: 0.0
- O[C@@H](/C=C\C1CC1)CCl: 0.9